Conformers (calculated, gas phase, atoms numbered as in the SMILES, hydrogens last, ±0.1 kcal/mol)

**C=CCS/C=C/c1ccc(C#N)cc1**

conformer  shape                                                                   energy above the lowest (kcal/mol)
1          C1-C2-C3-S4 117°; C2-C3-S4-C5 -63°; C3-S4-C5-C6 -155°; C5-C6-C7-C8 12°  0.00
2          C1-C2-C3-S4 116°; C2-C3-S4-C5 -64°; C3-S4-C5-C6 157°; C5-C6-C7-C8 -15°  0.44
3          C1-C2-C3-S4 2°; C2-C3-S4-C5 69°; C3-S4-C5-C6 -170°; C5-C6-C7-C8 -1°     1.41
4          C1-C2-C3-S4 113°; C2-C3-S4-C5 169°; C3-S4-C5-C6 -168°; C5-C6-C7-C8 5°   2.08

**C=CCS/C=C\c1ccc(C#N)cc1**

conformer  shape                                                                    energy above the lowest (kcal/mol)
1          C1-C2-C3-S4 -117°; C2-C3-S4-C5 64°; C3-S4-C5-C6 168°; C5-C6-C7-C8 20°    0.00
2          C1-C2-C3-S4 120°; C2-C3-S4-C5 -63°; C3-S4-C5-C6 175°; C5-C6-C7-C8 -165°  0.11
3          C1-C2-C3-S4 118°; C2-C3-S4-C5 -65°; C3-S4-C5-C6 171°; C5-C6-C7-C8 20°    0.16
4          C1-C2-C3-S4 119°; C2-C3-S4-C5 77°; C3-S4-C5-C6 -178°; C5-C6-C7-C8 10°    1.51

**CP(C)C[S@@](C)=O**

conformer  shape                               energy above the lowest (kcal/mol)
1          C1-P2-C4-S5 176°; P2-C4-S5-C6 -68°  0.00
2          C1-P2-C4-S5 85°; P2-C4-S5-C6 -174°  0.53
3          C1-P2-C4-S5 78°; P2-C4-S5-C6 74°    0.55
4          C1-P2-C4-S5 -63°; P2-C4-S5-C6 -89°  2.33
5          C1-P2-C4-S5 179°; P2-C4-S5-C6 172°  2.47

**C[C@@H]1[C@@H](CO)[C@H](C(=O)OCCCO)CCC[C@@H]1C(=O)O**

conformer  shape                                                                                                                          energy above the lowest (kcal/mol)
1          C2-C3-C4-O5 63°; C3-C4-O5-H28 122°; C3-C6-C7-O8 -68°; C6-C7-O9-C10 -171°; C7-O9-C10-C11 175°; hydrogen bond O5-H···O13 1.98 Å  0.00
2          C2-C3-C4-O5 65°; C3-C4-O5-H28 80°; C3-C6-C7-O8 96°; C6-C7-O9-C10 178°; C7-O9-C10-C11 81°; hydrogen bond O5-H···O8 2.09 Å       0.55
3          C2-C3-C4-O5 -137°; C3-C4-O5-H28 -57°; C3-C6-C7-O8 -45°; C6-C7-O9-C10 174°; C7-O9-C10-C11 100°; hydrogen bond O5-H···O8 1.92 Å  3.65
4          C2-C3-C4-O5 70°; C3-C4-O5-H28 174°; C3-C6-C7-O8 -40°; C6-C7-O9-C10 175°; C7-O9-C10-C11 -177°                                   3.94
5          C2-C3-C4-O5 -156°; C3-C4-O5-H28 -157°; C3-C6-C7-O8 94°; C6-C7-O9-C10 176°; C7-O9-C10-C11 84°                                   4.49

**C[C@@H]1[C@H](CO)[C@@H](C(=O)OCCCO)CCC[C@@H]1C(=O)O**

conformer  shape                                                                                                                                                           energy above the lowest (kcal/mol)
1          C2-C3-C4-O5 -77°; C3-C4-O5-H28 -82°; C3-C6-C7-O8 -98°; C6-C7-O9-C10 -178°; C7-O9-C10-C11 -96°; hydrogen bond O5-H···O8 2.24 Å; hydrogen bond O13-H···O8 2.00 Å  0.00
2          C2-C3-C4-O5 172°; C3-C4-O5-H28 -50°; C3-C6-C7-O8 43°; C6-C7-O9-C10 172°; C7-O9-C10-C11 -150°; hydrogen bond O13-H···O5 1.96 Å                                   0.89
3          C2-C3-C4-O5 -73°; C3-C4-O5-H28 -80°; C3-C6-C7-O8 80°; C6-C7-O9-C10 178°; C7-O9-C10-C11 83°                                                                      3.70
4          C2-C3-C4-O5 -69°; C3-C4-O5-H28 -176°; C3-C6-C7-O8 33°; C6-C7-O9-C10 -175°; C7-O9-C10-C11 -100°                                                                  4.60
5          C2-C3-C4-O5 106°; C3-C4-O5-H28 60°; C3-C6-C7-O8 7°; C6-C7-O9-C10 -179°; C7-O9-C10-C11 -176°                                                                     4.81

**O=C(O)CC(=O)[C@@H](O)[N+](=O)[O-]**

conformer  shape                                                                                                                    energy above the lowest (kcal/mol)
1          O1-C2-O3-H12 1°; O1-C2-C4-C5 4°; C2-C4-C5-O6 119°; C4-C5-C7-O8 172°; C5-C7-O8-H16 22°; hydrogen bond O8-H···O6 2.06 Å    0.00
2          O1-C2-O3-H12 0°; O1-C2-C4-C5 -150°; C2-C4-C5-O6 96°; C4-C5-C7-O8 167°; C5-C7-O8-H16 24°; hydrogen bond O8-H···O6 2.08 Å  1.36
3          O1-C2-O3-H12 1°; O1-C2-C4-C5 33°; C2-C4-C5-O6 96°; C4-C5-C7-O8 31°; C5-C7-O8-H16 47°; hydrogen bond O8-H···O1 1.91 Å     2.23
4          O1-C2-O3-H12 0°; O1-C2-C4-C5 42°; C2-C4-C5-O6 97°; C4-C5-C7-O8 25°; C5-C7-O8-H16 48°; hydrogen bond O8-H···O1 1.88 Å     2.25